Car of single atoms of B and N, B22N4, calculated:

Start (Å):
B -4.80 -0.03 0.01
B -3.27 0.09 -0.01
B -2.01 0.08 0.00
B -0.57 -0.07 -0.11
B 0.82 -0.01 0.02
B 2.36 0.03 0.04
B 3.73 -0.02 -0.01
B 4.77 0.37 -0.02
B 4.89 1.63 -0.03
B 3.71 2.00 -0.05
B 2.37 2.20 -0.08
B 1.64 3.36 0.03
B 0.62 3.83 -0.09
B -0.85 3.95 -0.01
B -2.18 3.59 -0.02
B -2.75 2.22 0.11
B -3.99 1.93 -0.04
B -4.90 1.51 0.12
N -1.60 -1.55 -0.03
N -4.26 -1.47 -0.08
N -3.53 -2.61 -0.01
N -2.24 -2.62 0.02
B 4.26 -1.47 -0.00
B 1.65 -1.44 0.11
B 2.24 -2.71 0.03
B 3.61 -2.69 -0.06

Relaxed: B22N4
Energy released: 4823 kJ/mol, ±2%

Relaxed positions (Å):
B (-5.19, -0.23, 0.95); B (-3.87, 0.80, 0.55); B (-2.49, 0.97, -0.51); B (-0.87, 0.47, -0.88); B (0.70, -0.08, -0.59); B (2.30, -0.26, -0.15); B (4.03, -0.67, 0.43); B (5.73, -0.26, 0.79); B (4.88, 0.91, 0.24); B (3.42, 0.98, -0.18); B (1.86, 1.24, -0.70); B (1.58, 2.77, -0.96); B (0.91, 4.13, -1.09); B (-0.21, 3.21, -0.59); B (-1.37, 2.11, -0.32); B (-2.83, 2.24, 0.45); B (-4.18, 2.32, 1.29); B (-5.19, 1.21, 1.54); N (-2.08, -0.21, -1.23); N (-4.21, -0.68, 0.13); N (-3.62, -1.69, -0.55); N (-2.54, -1.49, -1.19); B (5.30, -1.72, 1.09); B (1.18, -1.51, -0.09); B (2.53, -2.07, 0.44); B (3.95, -2.40, 0.94)

Heated to 2200 K, 1.5 ps at each temperature: B22N2 and N2 (nitrogen)

---

Fish of single atoms of Na, Na14:

Start (Å):
Na (3.61, 0.80, 0.04); Na (1.81, 1.58, 0.02); Na (0.27, 2.52, -0.15); Na (-1.29, 1.58, -0.00); Na (-2.51, 0.34, -0.09); Na (-4.05, -0.74, 0.05); Na (-5.14, -1.91, -0.03); Na (-5.23, 0.03, -0.06); Na (-5.26, 1.79, -0.11); Na (-3.99, 0.92, -0.05); Na (-1.13, -1.57, -0.00); Na (0.46, -2.36, -0.01); Na (1.92, -1.63, 0.06); Na (3.65, -0.90, 0.09)

Relaxed: Na14
Energy released: 4920 kJ/mol, ±2%

Relaxed positions (Å):
Na (4.55, 0.17, -0.52); Na (2.51, 2.14, 1.77); Na (-1.69, 2.61, -0.60); Na (-0.77, 0.63, 2.18); Na (-1.70, -0.27, -2.65); Na (-3.98, -1.29, 2.01); Na (-4.47, -1.94, -1.36); Na (-6.89, -0.03, 0.31); Na (-4.88, 1.57, -2.10); Na (-4.40, 2.12, 1.49); Na (-0.88, -2.21, 0.17); Na (2.15, -1.44, 1.83); Na (1.33, 0.81, -1.13); Na (2.22, -2.42, -1.63)

Heated to 2200 K, 1.5 ps at each temperature: Na4, Na3, Na2 and 5 Na

---

House of single atoms of Al, Cl and H, Al7H6Cl3:

Start (Å):
H -3.72 0.01 0.04
H -2.00 -0.02 0.11
Cl -0.19 -0.09 0.08
H 1.47 -0.02 0.06
Al 3.32 -0.10 -0.02
Cl 3.76 1.34 0.15
H 3.79 3.06 0.01
Al 3.83 4.81 0.04
Al 2.77 6.16 0.03
Al 1.45 7.38 0.01
Al 0.14 8.74 0.01
H -1.04 7.76 0.10
Cl -2.41 6.56 -0.05
Al -3.59 5.22 0.04
H -3.75 3.48 0.03
Al -3.71 1.74 0.08

Relaxed: Al7H4Cl3 and H2
Energy released: 3266 kJ/mol, ±2%

Heated to 2200 K, 1.5 ps at each temperature: Al4H2Cl, H2, 2 AlCl, 2 H and Al

---

Spring of single atoms of C, C25:

Start (Å):
C (2.07, -0.01, 0.05); C (1.62, 1.25, 0.32); C (0.52, 1.97, 0.53); C (-0.73, 1.81, 0.82); C (-1.71, 1.11, 1.09); C (-1.93, -0.19, 1.26); C (-1.58, -1.28, 1.51); C (-0.42, -2.13, 1.84); C (0.94, -1.87, 2.16); C (1.74, -1.02, 2.60); C (2.10, 0.45, 2.72); C (1.28, 1.60, 3.15); C (0.16, 1.97, 3.35); C (-1.04, 1.71, 3.62); C (-1.87, 0.89, 3.87); C (-1.86, -0.53, 4.05); C (-1.20, -1.52, 4.49); C (-0.07, -2.09, 4.63); C (1.20, -1.63, 4.91); C (1.80, -0.64, 5.14); C (1.90, 0.72, 5.42); C (1.07, 1.76, 5.82); C (-0.16, 2.02, 6.04); C (-1.38, 1.52, 6.31); C (-2.10, 0.46, 6.56)

Relaxed: C25
Energy released: 369 kcal/mol, ±2%

---

Star of single atoms of Cl, Na and O, Na7Cl7O7:

Start (Å):
O -0.02 6.71 -0.03
Na -0.71 4.90 0.04
Cl -1.34 3.09 0.03
O -1.92 1.22 0.01
Na -2.38 -0.71 -0.05
Cl -2.94 -2.48 -0.01
O -3.65 -4.33 0.09
Na -1.81 -3.80 -0.12
Cl -0.19 -2.71 0.02
O 1.36 -1.53 0.02
Na 2.88 -0.40 -0.01
Cl 4.62 0.67 -0.01
O 6.32 1.88 -0.01
Na 2.90 2.04 0.02
Cl 0.96 2.09 0.09
O -3.00 2.06 0.00
Na -4.79 2.01 -0.00
Cl -4.37 0.72 -0.07
O 1.87 -3.96 -0.04
Na 3.41 -5.15 -0.04
Cl 2.95 -2.52 -0.04

Relaxed: Na7Cl7O7
Energy released: 4470 kJ/mol, ±2%

Relaxed positions (Å):
O -1.55 3.97 0.48
Na 0.08 5.36 0.20
Cl 1.55 4.04 -1.73
O -0.10 0.79 -2.25
Na -2.38 -1.71 -0.88
Cl -2.33 -5.26 -0.81
O -1.59 -3.80 -0.39
Na -0.94 -3.20 1.71
Cl -1.44 0.11 1.78
O -0.92 -1.16 0.83
Na 1.35 -1.11 0.73
Cl 2.77 0.77 1.90
O 2.62 0.50 -0.46
Na 2.93 2.74 0.23
Cl 2.83 5.42 0.01
O -0.64 1.74 -1.74
Na -2.56 2.10 0.01
Cl -3.67 0.32 -1.47
O 1.11 -3.42 0.91
Na 0.41 -4.72 -0.73
Cl 2.64 -3.71 1.55

Heated to 2200 K, 1.5 ps at each temperature: Na7Cl7O4, O2 (oxygen) and O

---

Table of single atoms of H, Na and O, Na9H5O8:

Start (Å):
O -3.56 -2.35 0.01
O -1.85 -2.17 0.01
Na -0.10 -2.28 -0.02
O 1.55 -2.26 -0.08
Na 3.17 -2.38 -0.09
O 3.48 -1.10 -0.00
Na 3.40 0.65 0.02
Na 3.43 2.41 -0.08
H 1.92 2.24 0.06
O 0.22 2.40 0.03
Na -1.44 2.22 -0.01
Na -2.97 2.25 -0.02
Na -3.48 0.92 0.03
H -3.45 -0.58 0.09
O -3.44 -2.22 -1.69
H -3.54 -2.36 -3.43
Na -3.47 2.35 -1.71
Na -3.43 2.25 -3.53
H 3.47 -2.23 -1.71
O 3.33 -2.37 -3.57
H 3.42 2.39 -1.83
O 3.43 2.17 -3.46

Relaxed: Na9H5O8
Energy released: 65.0 eV, ±2%